Conformers (computed, gas phase, atoms numbered as in the SMILES, hydrogens last, ±0.1 kcal/mol)

COCCOC(=O)/C=C\C(C)C:

conformer,shape,relative energy (kcal/mol)
1,C1-O2-C3-C4 -178°; O2-C3-C4-O5 71°; C3-C4-O5-C6 -180°; C4-O5-C6-O7 -1°; O5-C6-C8-C9 -177°,0.00
2,C1-O2-C3-C4 75°; O2-C3-C4-O5 62°; C3-C4-O5-C6 -100°; C4-O5-C6-O7 -6°; O5-C6-C8-C9 178°,0.08
3,C1-O2-C3-C4 178°; O2-C3-C4-O5 174°; C3-C4-O5-C6 84°; C4-O5-C6-O7 0°; O5-C6-C8-C9 171°,0.17
4,C1-O2-C3-C4 -178°; O2-C3-C4-O5 -180°; C3-C4-O5-C6 -175°; C4-O5-C6-O7 -1°; O5-C6-C8-C9 -175°,0.33
5,C1-O2-C3-C4 176°; O2-C3-C4-O5 -63°; C3-C4-O5-C6 -80°; C4-O5-C6-O7 -7°; O5-C6-C8-C9 -32°,0.44

C(#C[C@]12CCCCC[C@H]1CSCC2)c1cncnn1:

conformer,shape,relative energy (kcal/mol)
1,C2 on C3 axial; C4 on C3 equatorial; C8 on C9 axial,0.00
2,C2 on C3 equatorial; C4 on C3 axial; C8 on C9 equatorial,2.08
3,C2 on C3 axial; C4 on C3 equatorial; C8 on C9 axial,4.43
4,differs in other angles,5.08
5,differs in other angles,6.65

C(#C[C@]12CCCCC[C@@H]1CSCC2)c1cncnn1:

conformer,shape,relative energy (kcal/mol)
1,C2 on C3 axial; C4 on C3 equatorial; C8 on C9 equatorial,0.00
2,C2 on C3 axial; C4 on C3 equatorial; C8 on C9 equatorial,0.17
3,differs in other angles,3.56
4,differs in other angles,4.58
5,differs in other angles,5.39

N#Cc1ccc(C/C(=N/O)c2cccs2)cc1:

conformer,shape,relative energy (kcal/mol)
1,C5-C6-C7-C8 -140°; C6-C7-C8-N9 -109°; C8-N9-O10-H22 179°; C7-C8-C11-C12 2°,0.00
2,C5-C6-C7-C8 -134°; C6-C7-C8-N9 -106°; C8-N9-O10-H22 177°; C7-C8-C11-C12 -170°,1.12
3,C5-C6-C7-C8 50°; C6-C7-C8-N9 -107°; C8-N9-O10-H22 178°; C7-C8-C11-C12 -173°,1.13
4,C5-C6-C7-C8 142°; C6-C7-C8-N9 108°; C8-N9-O10-H22 -178°; C7-C8-C11-C12 176°,1.15

CC(=O)C/C=C/[C@H]1C[C@H]1CCl:

conformer,shape,relative energy (kcal/mol)
1,C1-C2-C4-C5 -173°; C2-C4-C5-C6 113°; C5-C6-C7-C8 14°; C8-C9-C10-Cl11 151°,0.00
2,C1-C2-C4-C5 -89°; C2-C4-C5-C6 109°; C5-C6-C7-C8 15°; C8-C9-C10-Cl11 150°,0.00
3,C1-C2-C4-C5 87°; C2-C4-C5-C6 -115°; C5-C6-C7-C8 21°; C8-C9-C10-Cl11 152°,1.07
4,C1-C2-C4-C5 -83°; C2-C4-C5-C6 113°; C5-C6-C7-C8 146°; C8-C9-C10-Cl11 150°,1.50
5,C1-C2-C4-C5 -75°; C2-C4-C5-C6 -106°; C5-C6-C7-C8 -141°; C8-C9-C10-Cl11 161°,2.27

C[S@](=O)COC(=O)/C=C/CF:

conformer,shape,relative energy (kcal/mol)
1,C1-S2-C4-O5 -65°; S2-C4-O5-C6 -88°; C4-O5-C6-O7 0°; O5-C6-C8-C9 -180°; C8-C9-C10-F11 0°,0.00
2,C1-S2-C4-O5 52°; S2-C4-O5-C6 -104°; C4-O5-C6-O7 0°; O5-C6-C8-C9 -179°; C8-C9-C10-F11 0°,0.07
3,C1-S2-C4-O5 56°; S2-C4-O5-C6 -105°; C4-O5-C6-O7 -3°; O5-C6-C8-C9 -7°; C8-C9-C10-F11 -1°,0.12
4,C1-S2-C4-O5 -66°; S2-C4-O5-C6 -177°; C4-O5-C6-O7 0°; O5-C6-C8-C9 178°; C8-C9-C10-F11 0°,0.79
5,C1-S2-C4-O5 -75°; S2-C4-O5-C6 106°; C4-O5-C6-O7 -1°; O5-C6-C8-C9 1°; C8-C9-C10-F11 0°,0.96